**Calculated effects of one substituent (gas phase, 298.15 K, ±2 kJ/mol)**

Bond dissociation enthalpy:

substituent        molecule               product                         bond dissociation enthalpy (kJ/mol)
chloromethyl       CC(=O)OCCCl            CC([O])=O + [CH2]CCl            367.0
benzyl             CC(=O)OCCc1ccccc1      CC([O])=O + [CH2]Cc1ccccc1      376.2
methoxycarbonyl    COC(=O)COC(C)=O        [CH2]C(=O)OC + CC([O])=O        346.7
acetamido          CC(=O)NCOC(C)=O        [CH2]NC(C)=O + CC([O])=O        360.7
silyl              CC(=O)OC[SiH3]         CC([O])=O + [CH2][SiH3]         342.6
carboxymethyl      CC(=O)OCCC(=O)O        CC([O])=O + [CH2]CC(=O)O        370.2
phenoxy            CC(=O)OCOc1ccccc1      CC([O])=O + [CH2]Oc1ccccc1      374.2
fluoromethyl       CC(=O)OCCF             CC([O])=O + [CH2]CF             371.2
hydroxymethyl      CC(=O)OCCO             CC([O])=O + [CH2]CO             376.4
isopropyl          CC(=O)OCC(C)C          CC([O])=O + [CH2]C(C)C          374.9
4-cyanophenyl      CC(=O)OCc1ccc(C#N)cc1  CC([O])=O + [CH2]c1ccc(C#N)cc1  313.8
ethyl              CCCOC(C)=O             [CH2]CC + CC([O])=O             373.7
4-chlorophenyl     CC(=O)OCc1ccc(Cl)cc1   CC([O])=O + [CH2]c1ccc(Cl)cc1   317.3
propynyl           CC#CCOC(C)=O           [CH2]C#CC + CC([O])=O           311.6
oxiranyl           CC(=O)OCC1CO1          CC([O])=O + [CH2]C1CO1          358.1
methylthio         CSCOC(C)=O             [CH2]SC + CC([O])=O             336.5
dimethylphosphino  CC(=O)OCP(C)C          CC([O])=O + [CH2]P(C)C          343.6
2-furyl            CC(=O)OCc1ccco1        CC([O])=O + [CH2]c1ccco1        302.5
2-thienyl          CC(=O)OCc1cccs1        CC([O])=O + [CH2]c1cccs1        307.0
formyl             CC(=O)OCC=O            CC([O])=O + [CH2]C=O            333.5

Deprotonation enthalpy:

substituent      molecule                         product                              deprotonation enthalpy (kJ/mol)
2-furyl          O=[N+]([O-])C[SiH2]c1ccco1       O=[N+]([O-])[CH-][SiH2]c1ccco1       1414.5
H                O=[N+]([O-])C[SiH3]              O=[N+]([O-])[CH-][SiH3]              1427.3
cyanomethyl      N#CC[SiH2]C[N+](=O)[O-]          N#CC[SiH2][CH-][N+](=O)[O-]          1384.4
formyl           O=C[SiH2]C[N+](=O)[O-]           O=C[SiH2][CH-][N+](=O)[O-]           1395.5
carboxymethyl    O=C(O)C[SiH2]C[N+](=O)[O-]       O=C(O)C[SiH2][CH-][N+](=O)[O-]       1367.3
4-methoxyphenyl  COc1ccc([SiH2]C[N+](=O)[O-])cc1  COc1ccc([SiH2][CH-][N+](=O)[O-])cc1  1423.9